Computed bond lengths and angles (isolated molecules, atoms numbered as in the SMILES, hydrogens last)

O=C[C@@H]1CCC(=O)[C@@H](O)C1

| bond | length (Å) |
| --- | --- |
| O1=C2 | 1.207 |
| C2-C3 | 1.510 |
| C3-C4 | 1.525 |
| C4-C5 | 1.535 |
| C5-C6 | 1.501 |
| C6=O7 | 1.213 |
| C6-C8 | 1.517 |
| C8-O9 | 1.397 |
| C8-C10 | 1.529 |
| C10-C3 | 1.532 |

| angle | value (degrees) |
| --- | --- |
| O1-C2-C3 | 124.8 |
| C2-C3-C4 | 112.7 |
| C2-C3-C10 | 110.1 |
| C4-C3-C10 | 111.9 |
| C3-C4-C5 | 112.1 |
| C4-C5-C6 | 110.7 |
| C5-C6-O7 | 124.4 |
| C5-C6-C8 | 115.8 |
| O7-C6-C8 | 119.8 |
| C6-C8-O9 | 111.0 |
| C6-C8-C10 | 109.1 |
| O9-C8-C10 | 111.0 |
| C8-C10-C3 | 111.3 |

O=C[C@@H]1CCC(=O)[C@H](c2ccccc2)C1

| bond | length (Å) |
| --- | --- |
| O1=C2 | 1.206 |
| C2-C3 | 1.506 |
| C3-C4 | 1.519 |
| C4-C5 | 1.530 |
| C5-C6 | 1.513 |
| C6=O7 | 1.209 |
| C6-C8 | 1.529 |
| C8-C9 | 1.503 |
| C9:C10 | 1.393 |
| C10:C11 | 1.392 |
| C11:C12 | 1.389 |
| C12:C13 | 1.392 |
| C13:C14 | 1.389 |
| C8-C15 | 1.540 |
| C15-C3 | 1.531 |
| C14:C9 | 1.396 |

| angle | value (degrees) |
| --- | --- |
| O1-C2-C3 | 124.5 |
| C2-C3-C4 | 112.7 |
| C2-C3-C15 | 109.2 |
| C4-C3-C15 | 111.2 |
| C3-C4-C5 | 110.6 |
| C4-C5-C6 | 110.9 |
| C5-C6-O7 | 122.3 |
| C5-C6-C8 | 114.4 |
| O7-C6-C8 | 123.3 |
| C6-C8-C9 | 114.5 |
| C6-C8-C15 | 108.9 |
| C9-C8-C15 | 111.9 |
| C8-C9-C10 | 120.0 |
| C8-C9-C14 | 121.2 |